## Calculated bond dissociation enthalpies of C#Cc1nc(Br)co1 (isolated molecules, 298.15 K, ±0.5 kcal/mol)

bond: radicals formed | bond dissociation enthalpy (kcal/mol)
C-C: [C]#C + Brc1co[c]n1 | 143.8
C-Br: C#Cc1n[c]co1 + bromine atom, [Br] | 85.0
C-H: [C]#Cc1nc(Br)co1 + hydrogen atom, [H] | 131.8
C-H: C#Cc1nc(Br)[c]o1 + hydrogen atom, [H] | 123.0